# Calculated tautomers (gas phase, 298.15 K, from a machine-learned potential, ±2 kJ/mol)

{"tautomer_a": "C#CC1C(=O)NC(=O)C1[SiH3]", "tautomer_b": "C#CC1C(=O)N=C(O)C1[SiH3]", "delta_h_a_to_b_kj_per_mol": 65.5, "delta_g_a_to_b_kj_per_mol": 67.8, "b_at_equilibrium": "<1"}
{"tautomer_a": "C#CC1C(=O)NC(=O)C1[SiH3]", "tautomer_b": "C#CC1=C(O)N=C(O)C1[SiH3]", "delta_h_a_to_b_kj_per_mol": 92.5, "delta_g_a_to_b_kj_per_mol": 93.1, "b_at_equilibrium": "<1"}
{"tautomer_a": "C#CC1C(=O)NC(=O)C1[SiH3]", "tautomer_b": "C#CC1C(O)=NC(=O)C1[SiH3]", "delta_h_a_to_b_kj_per_mol": 65.8, "delta_g_a_to_b_kj_per_mol": 66.1, "b_at_equilibrium": "<1"}
{"tautomer_a": "C#CC1C(=O)NC(=O)C1[SiH3]", "tautomer_b": "C#Cc1c(O)[nH]c(O)c1[SiH3]", "delta_h_a_to_b_kj_per_mol": 93.8, "delta_g_a_to_b_kj_per_mol": 92.0, "b_at_equilibrium": "<1"}
{"tautomer_a": "C#CC1C(=O)NC(=O)C1c1ccc(Cl)cc1", "tautomer_b": "C#Cc1c(O)[nH]c(O)c1-c1ccc(Cl)cc1", "delta_h_a_to_b_kj_per_mol": 93.6, "delta_g_a_to_b_kj_per_mol": 90.8, "b_at_equilibrium": "<1"}
{"tautomer_a": "C#CC1C(=O)NC(=O)C1c1ccc(Cl)cc1", "tautomer_b": "C#CC1=C(O)NC(=O)C1c1ccc(Cl)cc1", "delta_h_a_to_b_kj_per_mol": 56.3, "delta_g_a_to_b_kj_per_mol": 54.5, "b_at_equilibrium": "<1"}
{"tautomer_a": "C#CC1C(=O)NC(=O)C1c1ccc(Cl)cc1", "tautomer_b": "C#CC1C(O)=NC(O)=C1c1ccc(Cl)cc1", "delta_h_a_to_b_kj_per_mol": 111.4, "delta_g_a_to_b_kj_per_mol": 111.3, "b_at_equilibrium": "<1"}
{"tautomer_a": "C#CC1C(=O)NC(=O)C1c1ccc(Cl)cc1", "tautomer_b": "C#CC1C(O)=NC(=O)C1c1ccc(Cl)cc1", "delta_h_a_to_b_kj_per_mol": 66.3, "delta_g_a_to_b_kj_per_mol": 66.7, "b_at_equilibrium": "<1"}
{"tautomer_a": "C#CCC1C(=O)NC(=O)C1Br", "tautomer_b": "C#CCC1=C(O)N=C(O)C1Br", "delta_h_a_to_b_kj_per_mol": 128.6, "delta_g_a_to_b_kj_per_mol": 126.7, "b_at_equilibrium": "<1"}
{"tautomer_a": "C#CCC1C(=O)NC(=O)C1Br", "tautomer_b": "C#CCC1C(=O)NC(O)=C1Br", "delta_h_a_to_b_kj_per_mol": 88.1, "delta_g_a_to_b_kj_per_mol": 85.3, "b_at_equilibrium": "<1"}
{"tautomer_a": "C#CCC1C(=O)NC(=O)C1Br", "tautomer_b": "C#CCC1C(=O)N=C(O)C1Br", "delta_h_a_to_b_kj_per_mol": 64.4, "delta_g_a_to_b_kj_per_mol": 64.6, "b_at_equilibrium": "<1"}
{"tautomer_a": "C#CCC1C(=O)NC(=O)C1Br", "tautomer_b": "C#CCC1C(O)=NC(=O)C1Br", "delta_h_a_to_b_kj_per_mol": 66.7, "delta_g_a_to_b_kj_per_mol": 66.8, "b_at_equilibrium": "<1"}
{"tautomer_a": "C#CCC1C(=O)NC(=O)C1C(F)(F)F", "tautomer_b": "C#CCC1C(O)=NC(O)=C1C(F)(F)F", "delta_h_a_to_b_kj_per_mol": 129.5, "delta_g_a_to_b_kj_per_mol": 129.8, "b_at_equilibrium": "<1"}
{"tautomer_a": "C#CCC1C(=O)NC(=O)C1C(F)(F)F", "tautomer_b": "C#CCC1C(O)=NC(=O)C1C(F)(F)F", "delta_h_a_to_b_kj_per_mol": 66.5, "delta_g_a_to_b_kj_per_mol": 66.6, "b_at_equilibrium": "<1"}
{"tautomer_a": "C#CCC1C(=O)NC(=O)C1C(F)(F)F", "tautomer_b": "C#CCc1c(O)[nH]c(O)c1C(F)(F)F", "delta_h_a_to_b_kj_per_mol": 124.0, "delta_g_a_to_b_kj_per_mol": 122.7, "b_at_equilibrium": "<1"}
{"tautomer_a": "C#CCC1C(=O)NC(=O)C1C(F)(F)F", "tautomer_b": "C#CCC1=C(O)N=C(O)C1C(F)(F)F", "delta_h_a_to_b_kj_per_mol": 136.4, "delta_g_a_to_b_kj_per_mol": 135.4, "b_at_equilibrium": "<1"}
{"tautomer_a": "C#CCC1CC(=O)NC1=O", "tautomer_b": "C#CCC1C=C(O)N=C1O", "delta_h_a_to_b_kj_per_mol": 142.2, "delta_g_a_to_b_kj_per_mol": 141.8, "b_at_equilibrium": "<1"}
{"tautomer_a": "C#CCC1CC(=O)NC1=O", "tautomer_b": "C#CCC1=C(O)NC(=O)C1", "delta_h_a_to_b_kj_per_mol": 91.8, "delta_g_a_to_b_kj_per_mol": 90.9, "b_at_equilibrium": "<1"}
{"tautomer_a": "C#CCC1CC(=O)NC1=O", "tautomer_b": "C#CCC1C=C(O)NC1=O", "delta_h_a_to_b_kj_per_mol": 101.1, "delta_g_a_to_b_kj_per_mol": 98.7, "b_at_equilibrium": "<1"}
{"tautomer_a": "C#CCC1CC(=O)NC1=O", "tautomer_b": "C#CCc1cc(O)[nH]c1O", "delta_h_a_to_b_kj_per_mol": 149.2, "delta_g_a_to_b_kj_per_mol": 146.5, "b_at_equilibrium": "<1"}
{"tautomer_a": "C=C(C)C1C(=O)NC(=O)C1c1ccc(N)cc1", "tautomer_b": "C=C(C)c1c(O)[nH]c(O)c1-c1ccc(N)cc1", "delta_h_a_to_b_kj_per_mol": 117.0, "delta_g_a_to_b_kj_per_mol": 114.7, "b_at_equilibrium": "<1"}
{"tautomer_a": "C=C(C)C1C(=O)NC(=O)C1c1ccc(N)cc1", "tautomer_b": "CC(C)C1C(=O)NC(=O)C1=C1C=CC(=N)C=C1", "delta_h_a_to_b_kj_per_mol": 51.4, "delta_g_a_to_b_kj_per_mol": 54.0, "b_at_equilibrium": "<1"}
{"tautomer_a": "C=C(C)C1C(=O)NC(=O)C1c1ccc(N)cc1", "tautomer_b": "CC(C)=C1C(=O)NC(=O)C1c1ccc(N)cc1", "delta_h_a_to_b_kj_per_mol": -23.7, "delta_g_a_to_b_kj_per_mol": -26.3, "b_at_equilibrium": ">99"}
{"tautomer_a": "C=C(C)C1C(=O)NC(=O)C1c1ccc(N)cc1", "tautomer_b": "C=C(C)C1C(O)=NC(O)=C1c1ccc(N)cc1", "delta_h_a_to_b_kj_per_mol": 113.0, "delta_g_a_to_b_kj_per_mol": 112.7, "b_at_equilibrium": "<1"}